Reaction energies, calculated (gas phase, 298.15 K, ±2 kJ/mol)

reaction: type | reaction enthalpy (kJ/mol) | Gibbs energy of reaction (kJ/mol)
CC(=O)C(C)Br + methanol, CO → COC(C)(O)C(C)Br: addition of methanol to the carbonyl group | -44 | 15
CC(=O)CC(Br)CO → C=C(Br)CC(C)=O + water, O: loss of water | 49 | -1